A distorted molecule: calculated positions (bohr) and forces (hartree/bohr, ±0.00018); atoms in the order of the SMILES, hydrogens last

**C(=C/C=C/C1CC1)/C=C/Cc1ccccc1**

Energy above the relaxed shape: 0.1865 hartree

atom x y z Fx Fy Fz
C1 -1.749 2.590 -3.971 0.1522 0.0736 -0.1093
C2 -3.723 1.772 -3.130 -0.1512 -0.0708 0.1780
C3 -3.751 0.502 -0.216 0.0825 0.0127 -0.0848
C4 -5.767 -0.250 0.844 -0.1326 0.0259 -0.0313
C5 -5.977 -1.783 2.971 -0.0377 -0.0287 0.0821
C6 -8.418 -3.506 3.662 0.0250 0.0032 -0.0490
C7 -8.185 -1.094 4.961 0.0703 -0.0450 0.0495
C8 0.896 2.120 -3.183 -0.0107 0.0271 -0.0599
C9 2.955 2.655 -4.558 -0.0441 0.0577 -0.0840
C10 5.628 2.282 -4.006 0.0051 -0.0199 -0.0458
C11 5.797 0.830 -1.800 0.0596 -0.0760 0.1424
C12 6.265 2.026 0.723 -0.0222 -0.1142 -0.0773
C13 6.399 0.497 2.805 -0.0082 0.0449 0.0833
C14 6.287 -2.158 2.857 0.0151 0.0668 0.0151
C15 6.348 -3.227 0.549 -0.0211 -0.0870 0.0133
C16 6.046 -1.949 -1.629 -0.0270 0.0669 -0.0690
H17 -2.165 3.697 -5.728 0.0235 -0.0060 0.0101
H18 -5.599 2.455 -3.669 0.0067 -0.0110 -0.0035
H19 -2.041 -0.314 0.769 -0.0071 0.0175 -0.0238
H20 -7.769 0.548 -0.014 0.0471 -0.0248 0.0194
H21 -4.171 -2.454 3.835 -0.0201 0.0067 -0.0067
H22 -7.751 -5.262 4.507 -0.0120 0.0067 0.0019
H23 -9.757 -3.649 2.086 0.0057 -0.0038 0.0091
H24 -9.379 0.444 4.764 -0.0193 0.0240 -0.0112
H25 -7.479 -1.472 6.965 -0.0130 0.0174 -0.0271
H26 1.229 1.169 -1.579 0.0037 -0.0340 0.0612
H27 2.635 3.859 -6.532 0.0041 -0.0332 0.0507
H28 6.496 4.098 -3.767 0.0109 0.0089 -0.0045
H29 6.609 1.073 -5.496 -0.0127 0.0265 0.0069
H30 6.273 3.876 0.560 0.0034 0.0910 0.0132
H31 6.383 1.645 4.831 0.0045 -0.0340 -0.0529
H32 6.336 -2.926 4.718 -0.0001 -0.0185 0.0011
H33 6.142 -5.358 0.558 0.0092 0.0256 -0.0088
H34 5.599 -2.986 -3.392 0.0106 0.0039 0.0114